Distorted molecules, calculated positions (Å) and forces (kcal/mol/Å, ±0.2). Atoms in the order of the SMILES, hydrogens last

N#CC[C@H]1CC[C@H](C(=O)O)C1=O

Energy above the relaxed shape: 113.0 kcal/mol

| atom | x (Å) | y (Å) | z (Å) | Fx (kcal/mol/Å) | Fy (kcal/mol/Å) | Fz (kcal/mol/Å) |
| --- | --- | --- | --- | --- | --- | --- |
| N1 | -2.994 | -1.163 | 2.003 | 196.9 | -78.1 | -171.8 |
| C2 | -2.032 | -1.590 | 1.139 | -252.5 | 85.4 | 220.5 |
| C3 | -1.308 | -2.261 | 0.165 | 38.4 | 110.0 | -33.4 |
| C4 | -0.404 | -1.068 | -0.429 | -15.0 | -56.3 | -61.9 |
| C5 | -1.095 | 0.142 | -0.997 | 15.3 | -23.5 | -155.2 |
| C6 | 0.008 | 1.211 | -1.077 | -46.5 | 34.0 | -21.1 |
| C7 | 0.613 | 1.052 | 0.208 | 109.4 | -24.8 | 89.3 |
| C8 | 2.159 | 1.364 | 0.303 | -17.4 | 41.6 | -3.2 |
| O9 | 2.876 | 1.341 | -0.641 | 18.2 | -17.4 | -35.5 |
| O10 | 2.599 | 1.893 | 1.455 | -356.0 | -141.6 | 27.8 |
| C11 | 0.583 | -0.523 | 0.456 | -12.4 | 29.6 | 60.2 |
| O12 | 1.101 | -1.183 | 1.317 | 21.9 | 9.2 | 5.5 |
| H13 | -1.829 | -2.564 | -0.664 | -35.3 | -29.9 | -34.3 |
| H14 | -0.611 | -2.860 | 0.557 | 51.0 | -67.3 | 32.5 |
| H15 | 0.234 | -1.661 | -1.153 | -16.4 | 23.3 | -1.3 |
| H16 | -1.525 | -0.020 | -2.209 | 24.8 | 3.7 | 81.2 |
| H17 | -1.916 | 0.457 | -0.478 | -46.4 | 17.0 | 38.7 |
| H18 | 0.722 | 1.052 | -1.862 | 4.0 | -4.9 | -11.4 |
| H19 | -0.407 | 2.243 | -1.141 | 4.1 | -18.1 | -9.7 |
| H20 | 0.204 | 1.659 | 1.028 | -9.7 | -17.1 | -2.4 |
| H21 | 3.335 | 2.205 | 1.465 | 323.3 | 125.4 | -14.5 |

O=C(O)C/C(O)=C/C(=O)CC1CC1

Energy above the relaxed shape: 41.3 kcal/mol

| atom | x (Å) | y (Å) | z (Å) | Fx (kcal/mol/Å) | Fy (kcal/mol/Å) | Fz (kcal/mol/Å) |
| --- | --- | --- | --- | --- | --- | --- |
| O1 | 2.976 | -2.009 | 1.436 | 76.7 | 31.6 | -13.8 |
| C2 | 3.865 | -1.293 | 0.904 | -197.9 | 11.0 | -21.6 |
| O3 | 5.094 | -1.507 | 0.789 | 78.8 | -16.5 | 11.3 |
| C4 | 3.366 | -0.086 | 0.017 | -43.5 | -64.2 | 6.1 |
| C5 | 1.925 | 0.370 | 0.355 | 188.3 | 11.0 | 82.7 |
| O6 | 1.996 | 1.028 | 1.525 | -83.5 | 5.6 | -10.6 |
| C7 | 0.953 | 0.164 | -0.421 | -109.7 | -14.3 | -102.0 |
| C8 | -0.365 | 0.710 | -0.070 | 18.5 | -54.5 | -19.8 |
| O9 | -0.530 | 1.279 | 0.977 | -4.1 | 35.4 | 46.0 |
| C10 | -1.506 | 0.377 | -0.930 | -34.2 | 25.7 | -82.1 |
| C11 | -2.885 | 0.807 | -0.388 | 28.7 | -34.4 | -35.2 |
| C12 | -4.169 | 0.127 | -0.926 | 66.6 | -30.3 | -17.0 |
| C13 | -3.594 | -0.141 | 0.464 | -27.6 | 12.2 | -23.3 |
| H14 | 5.253 | -2.256 | 1.367 | 13.3 | -13.7 | 3.5 |
| H15 | 4.087 | 0.632 | 0.129 | 31.8 | 53.6 | 3.1 |
| H16 | 3.350 | -0.422 | -1.021 | 8.1 | -3.8 | 1.4 |
| H17 | 0.969 | 1.261 | 1.622 | 45.1 | -0.5 | 9.0 |
| H18 | 1.106 | -0.349 | -1.406 | -5.6 | 11.9 | 28.2 |
| H19 | -1.261 | 0.949 | -1.980 | -15.2 | -27.1 | 51.0 |
| H20 | -1.538 | -0.687 | -1.255 | 7.0 | 12.7 | 10.8 |
| H21 | -2.898 | 1.813 | -0.119 | -8.4 | 33.8 | 7.9 |
| H22 | -4.994 | 0.746 | -1.112 | -23.8 | 13.0 | 3.8 |
| H23 | -3.969 | -0.655 | -1.729 | -9.1 | 25.2 | 28.8 |
| H24 | -4.147 | 0.257 | 1.259 | -13.4 | 7.8 | 25.2 |
| H25 | -3.165 | -1.078 | 0.621 | 13.1 | -31.4 | 6.5 |